Calculated isomers (gas phase, 298.15 K, ±0.3 kcal/mol)

C11H13NO3:

isomer: relative enthalpy (kcal/mol)
- COc1ccc(C/N=C/OC(C)=O)cc1: 0.0
- COc1ccc(C/N=C\OC(C)=O)cc1: 0.0

C8H8ClNO2S:

- O=C(CCCl)O/N=C/c1cccs1: 0.0
- O=C(CCCl)O/N=C\c1cccs1: 0.3

C8H9F3O2:

- O=C1O[C@@H](C(F)(F)F)C[C@@H]1C1CC1: 0.0
- O=C1O[C@@H](C(F)(F)F)C[C@H]1C1CC1: 0.6

C6H11NO3:

- CC(=O)CC[C@@H](O)C(N)=O: 0.0
- CC(=O)NC[C@@H](O)C(C)=O: 3.9
- CO[C@@](O)(C#N)CCCO: 35.9
- O=[N+]([O-])C[C@@H](O)C1CCC1: 95.5

C15H23N3O2S3:

- CC(C)(C)Sc1cnc(CS[C@@H]2N[C@H]3COS[C@@]3(C)[C@@H]2O)cn1: 0.0
- CC(C)(C)Sc1cnc(CS[C@@H]2N[C@@H]3COS[C@@]3(C)[C@H]2O)cn1: 17.4
- CC(C)(C)Sc1cnc(CS[C@@H]2N[C@@H]3COS[C@@]3(C)[C@@H]2O)cn1: 18.3
- CC(C)(C)Sc1cnc(CS[C@@H]2N[C@H]3COS[C@]3(C)[C@@H]2O)cn1: 18.5

C11H17BN2O3S:

- C[C@@]1(SCOc2cncnc2)CC[C@@H](B(O)O)C1: 0.0
- C[C@@]1(SCOc2cncnc2)CC[C@H](B(O)O)C1: 5.7

C13H22N4O3SSi:

- C[Si](C)(CNCc1ccncc1)[C@@]1(S(C)(=O)=O)N[C@H]1C(N)=O: 0.0
- C[Si](C)(CNCc1ccncc1)[C@@]1(S(C)(=O)=O)N[C@@H]1C(N)=O: 3.0

C14H26N2O3:

- C[C@@H](NO)O[C@@]1(C(N)=O)CCCC[C@H]2CCCC[C@@H]21: 0.0
- C[C@@H](NO)O[C@]1(C(N)=O)CCCC[C@@H]2CCCC[C@@H]21: 0.5
- C[C@@H](NO)O[C@@]1(C(N)=O)CCCC[C@@H]2CCCC[C@@H]21: 3.0
- C[C@@H](NO)O[C@@]1(C(N)=O)CCCC[C@H]2CCCC[C@H]21: 8.8